**Reaction enthalpies from bond strengths, computed (isolated molecules, 298.15 K, bond dissociation enthalpies in kJ/mol, machine-learned potential, ±2 kJ/mol)**

CC(=O)CC(N)CCO + ClCl -> Cl + NC(CCO)CC(=O)CCl: ΔH -108 kJ/mol
  broken: H-C in CC(=O)CC(N)CCO 406, Cl-Cl in ClCl 242
  formed: H-Cl in Cl 431, C-Cl in NC(CCO)CC(=O)CCl 325

CC(=O)CC(N)CO + O -> OO + CC(=O)CC(C)N: ΔH 263 kJ/mol
  broken: O-C in CC(=O)CC(N)CO 405, O-H in O 496
  formed: O-O in OO 210, C-H in CC(=O)CC(C)N 428